Computed isomers (isolated molecules, 298.15 K, from a machine-learned potential, ±1.2 kJ/mol):

**C15H28N4O4S**

| isomer | ΔH relative to the lowest isomer listed (kJ/mol) |
| --- | --- |
| CO[C@H]1C[C@H](C[C@H](CCO)C(C)(C)c2nn[nH]n2)C[C@@H]1S(C)(=O)=O | 0.0 |
| CO[C@H]1C[C@@H](C[C@H](CCO)C(C)(C)c2nn[nH]n2)C[C@H]1S(C)(=O)=O | 21.4 |
| CO[C@H]1C[C@H](C[C@H](CCO)C(C)(C)c2nn[nH]n2)C[C@H]1S(C)(=O)=O | 0.4 |
| CO[C@H]1C[C@H](C[C@@H](CCO)C(C)(C)c2nn[nH]n2)C[C@@H]1S(C)(=O)=O | 14.2 |

**C4H8FNO**

| isomer | ΔH relative to the lowest isomer listed (kJ/mol) |
| --- | --- |
| NCCC(=O)CF | 14.2 |
| CO/C(C)=N/CF | 32.3 |
| N[C@H]1C[C@@H](F)CO1 | 0.0 |
| CC(=N)OCCF | 10.7 |

**C11H20O2**

| isomer | ΔH relative to the lowest isomer listed (kJ/mol) |
| --- | --- |
| CC(C)(C)[C@H]1C[C@@H](CO)CCC1=O | 0.0 |
| CC(C)(C)[C@H]1C[C@H](CO)CCC1=O | 6.8 |

**C9H13F2NO2**

| isomer | ΔH relative to the lowest isomer listed (kJ/mol) |
| --- | --- |
| C=C[C@H](OC/C=C\NC(C)=O)C(F)F | 0.0 |
| C=C[C@H](OC/C=C/NC(C)=O)C(F)F | 8.2 |